## Bond dissociation enthalpy by substituent (calculated, isolated molecules, 298.15 K, ±0.6 kcal/mol)

| substituent | molecule | product | bond dissociation enthalpy (kcal/mol) |
| --- | --- | --- | --- |
| 2-furyl | O=C(Cc1ccco1)OP(=O)(O)O | O=C([CH]c1ccco1)OP(=O)(O)O + [H] | 77.9 |
| vinyl | C=CCC(=O)OP(=O)(O)O | C=C[CH]C(=O)OP(=O)(O)O + [H] | 81.0 |
| 4-methoxyphenyl | COc1ccc(CC(=O)OP(=O)(O)O)cc1 | COc1ccc([CH]C(=O)OP(=O)(O)O)cc1 + [H] | 81.6 |
| hydroxy | O=C(CO)OP(=O)(O)O | O=C([CH]O)OP(=O)(O)O + [H] | 83.0 |
| mercapto | O=C(CS)OP(=O)(O)O | O=C([CH]S)OP(=O)(O)O + [H] | 83.1 |
| 4-fluorophenyl | O=C(Cc1ccc(F)cc1)OP(=O)(O)O | O=C([CH]c1ccc(F)cc1)OP(=O)(O)O + [H] | 83.7 |
| acetamido | CC(=O)NCC(=O)OP(=O)(O)O | CC(=O)N[CH]C(=O)OP(=O)(O)O + [H] | 83.8 |
| phenyl | O=C(Cc1ccccc1)OP(=O)(O)O | O=C([CH]c1ccccc1)OP(=O)(O)O + [H] | 83.8 |
| methoxy | COCC(=O)OP(=O)(O)O | CO[CH]C(=O)OP(=O)(O)O + [H] | 85.6 |
| chloro | O=C(CCl)OP(=O)(O)O | O=C([CH]Cl)OP(=O)(O)O + [H] | 90.8 |
| cyano | N#CCC(=O)OP(=O)(O)O | N#C[CH]C(=O)OP(=O)(O)O + [H] | 91.3 |
| bromo | O=C(CBr)OP(=O)(O)O | O=C([CH]Br)OP(=O)(O)O + [H] | 92.1 |
| acetyl | CC(=O)CC(=O)OP(=O)(O)O | CC(=O)[CH]C(=O)OP(=O)(O)O + [H] | 92.8 |
| chloromethyl | O=C(CCCl)OP(=O)(O)O | O=C([CH]CCl)OP(=O)(O)O + [H] | 95.0 |
| methoxymethyl | COCCC(=O)OP(=O)(O)O | COC[CH]C(=O)OP(=O)(O)O + [H] | 95.2 |
| cyanomethyl | N#CCCC(=O)OP(=O)(O)O | N#CC[CH]C(=O)OP(=O)(O)O + [H] | 95.8 |
| carboxymethyl | O=C(O)CCC(=O)OP(=O)(O)O | O=C(O)C[CH]C(=O)OP(=O)(O)O + [H] | 96.6 |
| nitro | O=C(C[N+](=O)[O-])OP(=O)(O)O | O=C([CH][N+](=O)[O-])OP(=O)(O)O + [H] | 99.4 |
| trifluoromethyl | O=C(CC(F)(F)F)OP(=O)(O)O | O=C([CH]C(F)(F)F)OP(=O)(O)O + [H] | 100.3 |
| methylsulfonyl | CS(=O)(=O)CC(=O)OP(=O)(O)O | CS(=O)(=O)[CH]C(=O)OP(=O)(O)O + [H] | 100.8 |